Computed electron affinities of radicals (gas phase, 298.15 K, machine-learned potential, ±2 kJ/mol):

radical: anion, electron affinity (kJ/mol)
CC(C)CC=C[CH]S(C)(=O)=O: CC(C)CC=C[CH-]S(C)(=O)=O, 197.9
[CH2]S(=O)(=O)CC=CCC(C)C: [CH2-]S(=O)(=O)CC=CCC(C)C, 222.4
CC(C)CC=CCOP([O])(=O)O: CC(C)CC=CCOP(=O)([O-])O, 417.8